## Computed heats of reaction (isolated molecules, 298.15 K, ±0.5 to 1.1 kcal/mol)

reaction: ΔH (kcal/mol)
CC(C)c1cncc(N(C)C)c1 + O[N+](=O)[O-] (nitric acid) -> CC(C)c1cnc([N+](=O)[O-])c(N(C)C)c1 + O (water): -25.7
CC(C)c1cncc(N(C)C)c1 + ClCl (chlorine) -> CC(C)c1cncc(N(C)CCl)c1 + Cl (hydrogen chloride): -32.8
CC(C)c1cncc(N(C)C)c1 + C (methane) -> CC (ethane) + CCc1cncc(N(C)C)c1: 4.0
CC(C)c1cncc(N(C)C)c1 + O[N+](=O)[O-] (nitric acid) -> CC(C)c1cc(N(C)C)cnc1[N+](=O)[O-] + O (water): -29.0
CC(C)c1cncc(N(C)C)c1 + C (methane) -> CCC (propane) + Cc1cncc(N(C)C)c1: 4.0
CC(C)c1cncc(N(C)C)c1 + ClCl (chlorine) -> CC(C)c1cnc(Cl)c(N(C)C)c1 + Cl (hydrogen chloride): -29.4
CC(C)c1cncc(N(C)C)c1 + ClCl (chlorine) -> CC(C)c1cncc(N(C)C)c1Cl + Cl (hydrogen chloride): -27.0
CC(C)c1cncc(N(C)C)c1 + ClCl (chlorine) -> CN(C)c1cncc(C(C)(C)Cl)c1 + Cl (hydrogen chloride): -31.1
CCS(=O)(=O)CC(=O)c1noc(C(=O)OC)c1SCN + CO (methanol) -> CCS(=O)(=O)CC(O)(OC)c1noc(C(=O)OC)c1SCN: -9.7
CCS(=O)(=O)CC(=O)c1noc(C(=O)OC)c1SCN + [H][H] (hydrogen) -> CCS(=O)(=O)CC(O)c1noc(C(=O)OC)c1SCN: -21.0
CCS(=O)(=O)CC(=O)c1noc(C(=O)OC)c1SCN + O (water) -> CCS(=O)(=O)CC(=O)c1noc(C(=O)O)c1SCN + CO (methanol): 8.5
CCS(=O)(=O)CC(=O)c1noc(C(=O)OC)c1SCN + O (water) -> CCS(=O)(=O)CC(O)(O)c1noc(C(=O)OC)c1SCN: -8.2
CCS(=O)(=O)CC(=O)c1noc(C(=O)OC)c1SCN + CN (methylamine) -> CCS(=O)(=O)CC(=NC)c1noc(C(=O)OC)c1SCN + O (water): -5.6
CCS(=O)(=O)CC(=O)c1noc(C(=O)OC)c1SCN + C#N (hydrogen cyanide) -> CCS(=O)(=O)CC(O)(C#N)c1noc(C(=O)OC)c1SCN: -7.7
CCS(=O)(=O)CC(=O)c1noc(C(=O)OC)c1SCN + C (methane) -> CCS(=O)(=O)CC(=O)c1noc(C)c1SCN + COC=O (methyl formate): -1.2
CCS(=O)(=O)CC(=O)c1noc(C(=O)OC)c1SCN + ClCl (chlorine) -> COC(=O)c1onc(C(=O)CS(=O)(=O)CCCl)c1SCN + Cl (hydrogen chloride): -25.7
C=Cc1cccc(CC)c1 + C (methane) -> C=Cc1cccc(C)c1 + CC (ethane): 2.6
C=Cc1cccc(CC)c1 + O[N+](=O)[O-] (nitric acid) -> C=Cc1cc(CC)cc([N+](=O)[O-])c1 + O (water): -31.1
C=Cc1cccc(CC)c1 + O (water) -> CCc1cccc(CCO)c1: -7.7
C=Cc1cccc(CC)c1 + ClCl (chlorine) -> C=Cc1cccc(C(C)Cl)c1 + Cl (hydrogen chloride): -30.1
C=Cc1cccc(CC)c1 + ClCl (chlorine) -> C=Cc1ccc(Cl)c(CC)c1 + Cl (hydrogen chloride): -30.1
C=Cc1cccc(CC)c1 + ClCl (chlorine) -> C=Cc1cccc(CCCl)c1 + Cl (hydrogen chloride): -28.9
C=Cc1cccc(CC)c1 + Cl (hydrogen chloride) -> CCc1cccc(CCCl)c1: -13.1
C=Cc1cccc(CC)c1 + Br (hydrogen bromide) -> CCc1cccc(C(C)Br)c1: -16.5
CCc1coc(C=O)n1 + ClCl (chlorine) -> CC(Cl)c1coc(C=O)n1 + Cl (hydrogen chloride): -29.2
CCc1coc(C=O)n1 + O (water) -> CCc1coc(C(O)O)n1: -6.5
CCc1coc(C=O)n1 + CN (methylamine) -> CCc1coc(C=NC)n1 + O (water): -7.2
CCc1coc(C=O)n1 + O[N+](=O)[O-] (nitric acid) -> CCc1nc(C=O)oc1[N+](=O)[O-] + O (water): -21.6
CCc1coc(C=O)n1 + CO (methanol) -> CCc1coc(C(O)OC)n1: -11.7
CCc1coc(C=O)n1 + C (methane) -> CC (ethane) + Cc1coc(C=O)n1: 2.5
CCc1coc(C=O)n1 + [H][H] (hydrogen) -> CCc1coc(CO)n1: -19.6
CCc1coc(C=O)n1 + NO (hydroxylamine) -> CCc1coc(C=NO)n1 + O (water): -15.2
C=C(C)C(=O)CCC(=O)c1ccncc1 + O (water) -> CC(C)(O)C(=O)CCC(=O)c1ccncc1: -12.7
C=C(C)C(=O)CCC(=O)c1ccncc1 + [H][H] (hydrogen) -> C=C(C)C(O)CCC(=O)c1ccncc1: -11.8
C=C(C)C(=O)CCC(=O)c1ccncc1 + [H][H] (hydrogen) -> CC(C)C(=O)CCC(=O)c1ccncc1: -27.9
C=C(C)C(=O)CCC(=O)c1ccncc1 + CO (methanol) -> C=C(C)C(=O)CCC(O)(OC)c1ccncc1: -10.2
C=C(C)C(=O)CCC(=O)c1ccncc1 + ClCl (chlorine) -> C=C(C)C(=O)CC(Cl)C(=O)c1ccncc1 + Cl (hydrogen chloride): -27.1
C=C(C)C(=O)CCC(=O)c1ccncc1 + Cl (hydrogen chloride) -> CC(C)(Cl)C(=O)CCC(=O)c1ccncc1: -15.2
C=C(C)C(=O)CCC(=O)c1ccncc1 + O[N+](=O)[O-] (nitric acid) -> C=C(C)C(=O)CCC(=O)c1ccnc([N+](=O)[O-])c1 + O (water): -28.3
C=C(C)C(=O)CCC(=O)c1ccncc1 + O (water) -> C=C(C)C(O)(O)CCC(=O)c1ccncc1: -2.7
CSCOC(=O)CN=[N+]=[N-] + OO (hydrogen peroxide) -> CS(=O)COC(=O)CN=[N+]=[N-] + O (water): -48.3
CSCOC(=O)CN=[N+]=[N-] + O (water) -> CSCO + [N-]=[N+]=NCC(=O)O: 2.3
CSCOC(=O)CN=[N+]=[N-] + ClCl (chlorine) -> [N-]=[N+]=NCC(=O)OCSCCl + Cl (hydrogen chloride): -26.0
CSCOC(=O)CN=[N+]=[N-] + C (methane) -> CCN=[N+]=[N-] + CSCOC=O: 7.0
CSCOC(=O)CN=[N+]=[N-] + [H][H] (hydrogen) -> CSCOC(=O)CN + N#N (nitrogen): -79.1
CSCOC(=O)CN=[N+]=[N-] + C#C (acetylene) -> CSCOC(=O)Cn1ccnn1: -65.5
CSCOC(=O)CN=[N+]=[N-] + C (methane) -> CN=[N+]=[N-] (methyl azide) + CSCOC(C)=O: 1.2
CSCOC(=O)CN=[N+]=[N-] + ClCl (chlorine) -> CSCOC(=O)C(Cl)N=[N+]=[N-] + Cl (hydrogen chloride): -27.1
CC(C)CNc1cccc(CO)c1 + C (methane) -> CO (methanol) + Cc1cccc(NCC(C)C)c1: 5.0
CC(C)CNc1cccc(CO)c1 + ClCl (chlorine) -> CC(C)CNc1ccc(Cl)c(CO)c1 + Cl (hydrogen chloride): -29.6
CC(C)CNc1cccc(CO)c1 + ClCl (chlorine) -> CC(C)(Cl)CNc1cccc(CO)c1 + Cl (hydrogen chloride): -33.7
CC(C)CNc1cccc(CO)c1 + O[N+](=O)[O-] (nitric acid) -> CC(C)CNc1cc(CO)ccc1[N+](=O)[O-] + O (water): -33.2
CC(C)CNc1cccc(CO)c1 + ClCl (chlorine) -> CC(C)CNc1cccc(CO)c1Cl + Cl (hydrogen chloride): -30.6
CC(C)CNc1cccc(CO)c1 -> CC(C)CNc1cccc(C=O)c1 + [H][H] (hydrogen): 13.2
CC(C)CNc1cccc(CO)c1 + O[N+](=O)[O-] (nitric acid) -> CC(C)CNc1cccc(CO)c1[N+](=O)[O-] + O (water): -30.9
CC(C)CNc1cccc(CO)c1 + ClCl (chlorine) -> CC(C)C(Cl)Nc1cccc(CO)c1 + Cl (hydrogen chloride): -33.9
N#CCC=NCF + C (methane) -> CC#N (acetonitrile) + CC=NCF: -1.4
N#CCC=NCF + C (methane) -> C#N (hydrogen cyanide) + CCC=NCF: 6.7
N#CCC=NCF + O (water) -> NC(=O)CC=NCF: -19.8
N#CCC=NCF + ClCl (chlorine) -> N#CCC=NC(F)Cl + Cl (hydrogen chloride): -28.2
N#CCC=NCF + [H][H] (hydrogen) -> N#CCCNCF: -26.4
N#CCC=NCF + ClCl (chlorine) -> N#CC(Cl)C=NCF + Cl (hydrogen chloride): -22.2
OB(O)CC=Cc1ccccc1 + C (methane) -> C=Cc1ccccc1 (styrene) + CCB(O)O: 7.2
OB(O)CC=Cc1ccccc1 + Br (hydrogen bromide) -> OB(O)CCC(Br)c1ccccc1: -13.3
OB(O)CC=Cc1ccccc1 + ClCl (chlorine) -> OB(O)C(Cl)C=Cc1ccccc1 + Cl (hydrogen chloride): -28.3
OB(O)CC=Cc1ccccc1 + ClCl (chlorine) -> OB(O)CC=Cc1ccccc1Cl + Cl (hydrogen chloride): -29.2
OB(O)CC=Cc1ccccc1 + Cl (hydrogen chloride) -> OB(O)CCC(Cl)c1ccccc1: -10.6
OB(O)CC=Cc1ccccc1 + ClCl (chlorine) -> OB(O)CC=Cc1cccc(Cl)c1 + Cl (hydrogen chloride): -29.4
OB(O)CC=Cc1ccccc1 + Cl (hydrogen chloride) -> OB(O)CC(Cl)Cc1ccccc1: -13.1
OB(O)CC=Cc1ccccc1 + [H][H] (hydrogen) -> OB(O)CCCc1ccccc1: -24.6
N#CCC(=O)C=CCN + [H][H] (hydrogen) -> N#CCC(=O)CCCN: -28.1
N#CCC(=O)C=CCN + C#N (hydrogen cyanide) -> N#CCC(O)(C#N)C=CCN: -10.0
N#CCC(=O)C=CCN + Br (hydrogen bromide) -> N#CCC(=O)C(Br)CCN: -15.2
N#CCC(=O)C=CCN + ClCl (chlorine) -> N#CC(Cl)C(=O)C=CCN + Cl (hydrogen chloride): -21.5
N#CCC(=O)C=CCN + C (methane) -> C=CCN + CC(=O)CC#N: 5.9
N#CCC(=O)C=CCN + O (water) -> N#CCC(=O)CC(O)CN: -11.9
N#CCC(=O)C=CCN + C (methane) -> C=CC(=O)CC#N + CCN (ethylamine): 6.7
N#CCC(=O)C=CCN + [H][H] (hydrogen) -> N#CCC(O)C=CCN: -14.1
COC(=O)CCc1ccccc1N + O[N+](=O)[O-] (nitric acid) -> COC(=O)CCc1cccc([N+](=O)[O-])c1N + O (water): -32.2
COC(=O)CCc1ccccc1N + C (methane) -> CCC(=O)OC + Cc1ccccc1N: 2.5
COC(=O)CCc1ccccc1N + C (methane) -> CCCc1ccccc1N + COC=O (methyl formate): 10.1
COC(=O)CCc1ccccc1N + ClCl (chlorine) -> Nc1ccccc1CCC(=O)OCCl + Cl (hydrogen chloride): -27.9
COC(=O)CCc1ccccc1N + O[N+](=O)[O-] (nitric acid) -> COC(=O)CCc1cc([N+](=O)[O-])ccc1N + O (water): -35.0
COC(=O)CCc1ccccc1N + ClCl (chlorine) -> COC(=O)CCc1c(N)cccc1Cl + Cl (hydrogen chloride): -32.3
COC(=O)CCc1ccccc1N + O (water) -> CO (methanol) + Nc1ccccc1CCC(=O)O: 3.5
COC(=O)CCc1ccccc1N + ClCl (chlorine) -> COC(=O)C(Cl)Cc1ccccc1N + Cl (hydrogen chloride): -28.5
C=CCC(C)(C)CO + C=CC=C (1,3-butadiene) -> CC(C)(CO)CC1CC=CCC1: -36.5
C=CCC(C)(C)CO + BrBr (bromine) -> CC(C)(CO)CC(Br)CBr: -27.5
C=CCC(C)(C)CO + [H][H] (hydrogen) -> CCCC(C)(C)CO: -28.8
C=CCC(C)(C)CO + Cl (hydrogen chloride) -> CC(C)(CO)CCCCl: -13.9
C=CCC(C)(C)CO + Cl (hydrogen chloride) -> CC(Cl)CC(C)(C)CO: -17.2
C=CCC(C)(C)CO + C (methane) -> C=CC (propene) + CC(C)(C)CO: 2.5
C=CCC(C)(C)CO -> C=CCC(C)(C)C=O + [H][H] (hydrogen): 17.2
C=CCC(C)(C)CO + ClCl (chlorine) -> C=CCC(C)(CO)CCl + Cl (hydrogen chloride): -28.9